Relaxed molecules: computed positions (Å); atoms in the order of the SMILES, hydrogens last

atom x y z
O1 -0.880 0.528 2.420
C2 -1.067 -0.460 1.407
C3 -1.898 0.079 0.250
C4 -0.932 0.987 -0.532
C5 0.497 0.550 -0.108
C6 1.385 0.334 -1.301
C7 2.368 -0.741 -1.396
O8 1.120 -0.829 -2.094
C9 0.290 -0.689 0.769
H10 -1.743 0.770 2.761
H11 -1.486 -1.370 1.844
H12 -2.220 -0.759 -0.369
H13 -2.793 0.599 0.593
H14 -1.071 0.869 -1.606
H15 -1.096 2.036 -0.291
H16 0.946 1.339 0.496
H17 1.566 1.221 -1.901
H18 2.475 -1.435 -0.572
H19 3.236 -0.621 -2.030
H20 0.237 -1.582 0.143
H21 1.070 -0.824 1.517

Bonds of each atom but hydrogen, with their lengths:
O1: C2 1.427, H10 0.959
C2: O1 1.427, C3 1.523, C9 1.517, H11 1.093
C3: C2 1.523, C4 1.539, H12 1.090, H13 1.090
C4: C3 1.539, C5 1.553, H14 1.089, H15 1.089
C5: C4 1.553, C6 1.503, C9 1.532, H16 1.090
C6: C5 1.503, C7 1.460, O8 1.432, H17 1.086
C7: C6 1.460, O8 1.433, H18 1.083, H19 1.082
O8: C6 1.432, C7 1.433
C9: C2 1.517, C5 1.532, H20 1.092, H21 1.089

SMILES: O[C@H]1CC[C@H]([C@H]2CO2)C1


atom x y z
O1 0.521 1.057 -2.462
P2 -0.301 1.910 -1.612
O3 0.461 2.881 -0.628
O4 -1.217 2.911 -2.395
O5 -1.301 1.092 -0.695
C6 -1.007 -0.282 -0.417
C7 0.119 -0.413 0.592
O8 1.294 0.269 0.171
C9 0.407 -1.868 0.844
C10 0.730 -2.343 2.184
O11 -0.576 -2.545 1.628
H12 1.018 2.350 -0.039
H13 -1.580 3.615 -1.852
H14 -1.914 -0.719 -0.010
H15 -0.746 -0.787 -1.349
H16 -0.184 0.053 1.531
H17 1.415 0.125 -0.779
H18 0.770 -2.430 -0.011
H19 0.774 -1.630 2.997
H20 1.315 -3.245 2.304

Bonds of each atom but hydrogen, with their lengths:
O1: P2 1.458
P2: O1 1.458, O3 1.579, O4 1.567, O5 1.584
O3: P2 1.579, H12 0.969
O4: P2 1.567, H13 0.960
O5: P2 1.584, C6 1.432
C6: O5 1.432, C7 1.518, H14 1.086, H15 1.092
C7: C6 1.518, O8 1.422, C9 1.504, H16 1.091
O8: C7 1.422, H17 0.968
C9: C7 1.504, C10 1.458, O11 1.428, H18 1.086
C10: C9 1.458, O11 1.434, H19 1.082, H20 1.082
O11: C9 1.428, C10 1.434

Double bond: O1=P2

SMILES: O=P(O)(O)OC[C@H](O)[C@H]1CO1


atom x y z
N1 0.083 1.171 -0.697
C2 -0.588 0.150 -0.409
C3 -0.568 -0.507 0.934
C4 0.490 0.087 1.839
C5 1.876 -0.263 1.369
O6 2.148 -1.150 0.602
O7 2.808 0.520 1.940
O8 -1.472 -0.563 -1.227
C9 -1.735 -0.124 -2.478
F10 -2.264 1.100 -2.481
F11 -0.646 -0.087 -3.243
F12 -2.600 -0.955 -3.020
H13 -0.031 1.508 -1.645
H14 -1.559 -0.398 1.375
H15 -0.397 -1.572 0.786
H16 0.385 -0.305 2.852
H17 0.406 1.169 1.897
H18 3.661 0.218 1.604

Bonds of each atom but hydrogen, with their lengths:
N1: C2 1.255, H13 1.013
C2: N1 1.255, C3 1.495, O8 1.400
C3: C2 1.495, C4 1.514, H14 1.090, H15 1.089
C4: C3 1.514, C5 1.505, H16 1.091, H17 1.087
C5: C4 1.505, O6 1.204, O7 1.345
O6: C5 1.204
O7: C5 1.345, H18 0.965
O8: C2 1.400, C9 1.352
C9: O8 1.352, F10 1.333, F11 1.331, F12 1.316
F10: C9 1.333
F11: C9 1.331
F12: C9 1.316

Double bonds: N1=C2, C5=O6

SMILES: N=C(CCC(=O)O)OC(F)(F)F


atom x y z
C1 -1.765 -1.644 -0.825
S2 -0.647 -2.830 -0.052
C3 -0.338 -2.027 1.535
C4 0.896 -1.135 1.536
F5 1.068 -0.683 2.843
C6 0.780 0.048 0.618
C7 1.346 0.006 -0.654
C8 1.166 1.061 -1.536
C9 0.425 2.175 -1.138
C10 0.233 3.267 -2.049
N11 0.071 4.145 -2.786
C12 -0.126 2.233 0.144
C13 0.050 1.168 1.015
H14 -1.286 -0.683 -0.987
H15 -2.661 -1.522 -0.223
H16 -2.040 -2.071 -1.788
H17 -1.216 -1.449 1.827
H18 -0.191 -2.816 2.270
H19 1.775 -1.724 1.278
H20 1.914 -0.861 -0.959
H21 1.597 1.032 -2.527
H22 -0.687 3.105 0.445
H23 -0.367 1.208 2.010

Bonds of each atom but hydrogen, with their lengths:
C1: S2 1.804, H14 1.086, H15 1.086, H16 1.089
S2: C1 1.804, C3 1.805
C3: S2 1.805, C4 1.523, H17 1.091, H18 1.088
C4: C3 1.523, F5 1.394, C6 1.502, H19 1.089
F5: C4 1.394
C6: C4 1.502, C7 1.393, C13 1.395
C7: C6 1.393, C8 1.387, H20 1.080
C8: C7 1.387, C9 1.396, H21 1.081
C9: C8 1.396, C10 1.435, C12 1.397
C10: C9 1.435, N11 1.158
N11: C10 1.158
C12: C9 1.397, C13 1.387, H22 1.080
C13: C6 1.395, C12 1.387, H23 1.080

Triple bond: C10#N11
Aromatic bonds: C6:C7, C6:C13, C7:C8, C8:C9, C9:C12, C12:C13

SMILES: CSC[C@H](F)c1ccc(C#N)cc1


atom x y z
C1 -2.886 0.735 0.075
C2 -3.331 -0.101 1.267
C3 -2.405 0.058 2.473
C4 -1.021 -0.459 2.153
O5 -0.811 -1.593 1.790
S6 0.248 0.757 2.341
C7 1.680 -0.196 1.747
C8 1.827 -0.157 0.256
C9 2.440 0.927 -0.370
C10 2.559 0.988 -1.750
C11 2.063 -0.045 -2.548
N12 2.234 -0.018 -3.933
C13 1.455 -1.136 -1.926
C14 1.336 -1.188 -0.544
H15 -1.899 0.431 -0.274
H16 -3.581 0.629 -0.755
H17 -2.833 1.792 0.339
H18 -3.364 -1.156 0.994
H19 -4.339 0.185 1.568
H20 -2.776 -0.529 3.314
H21 -2.349 1.103 2.782
H22 1.544 -1.212 2.111
H23 2.540 0.249 2.244
H24 2.828 1.742 0.230
H25 3.045 1.836 -2.216
H26 1.565 -0.570 -4.443
H27 2.313 0.908 -4.322
H28 1.074 -1.949 -2.531
H29 0.846 -2.031 -0.078

Bonds of each atom but hydrogen, with their lengths:
C1: C2 1.522, H15 1.090, H16 1.088, H17 1.091
C2: C1 1.522, C3 1.529, H18 1.090, H19 1.090
C3: C2 1.529, C4 1.512, H20 1.091, H21 1.091
C4: C3 1.512, O5 1.209, S6 1.768
O5: C4 1.209
S6: C4 1.768, C7 1.820
C7: S6 1.820, C8 1.499, H22 1.088, H23 1.088
C8: C7 1.499, C9 1.394, C14 1.394
C9: C8 1.394, C10 1.386, H24 1.084
C10: C9 1.386, C11 1.396, H25 1.083
C11: C10 1.396, N12 1.396, C13 1.395
N12: C11 1.396, H26 1.006, H27 1.007
C13: C11 1.395, C14 1.388, H28 1.083
C14: C8 1.394, C13 1.388, H29 1.081

Double bond: C4=O5
Aromatic bonds: C8:C9, C8:C14, C9:C10, C10:C11, C11:C13, C13:C14

SMILES: CCCC(=O)SCc1ccc(N)cc1


atom x y z
C1 -2.720 -0.894 -0.379
C2 -2.062 0.059 -1.371
C3 -3.110 0.675 -2.290
C4 -1.287 1.160 -0.661
O5 -0.671 1.967 -1.650
C6 -0.229 0.670 0.325
O7 0.380 1.865 0.809
C8 0.804 -0.258 -0.317
C9 1.903 -0.601 0.645
C10 3.086 0.131 0.697
C11 4.052 -0.198 1.643
N12 3.921 -1.189 2.525
C13 2.784 -1.889 2.473
C14 1.760 -1.635 1.568
H15 -1.995 -1.448 0.216
H16 -3.337 -1.619 -0.909
H17 -3.369 -0.346 0.307
H18 -1.352 -0.497 -1.990
H19 -2.654 1.354 -3.005
H20 -3.844 1.235 -1.707
H21 -3.641 -0.104 -2.837
H22 -1.997 1.765 -0.080
H23 -0.121 2.598 -1.177
H24 -0.718 0.152 1.155
H25 1.108 1.626 1.390
H26 1.208 0.234 -1.202
H27 0.303 -1.172 -0.637
H28 3.262 0.941 0.000
H29 4.979 0.361 1.690
H30 2.689 -2.696 3.189
H31 0.867 -2.246 1.579

Bonds of each atom but hydrogen, with their lengths:
C1: C2 1.525, H15 1.089, H16 1.090, H17 1.092
C2: C1 1.525, C3 1.524, C4 1.522, H18 1.094
C3: C2 1.524, H19 1.086, H20 1.092, H21 1.090
C4: C2 1.522, O5 1.417, C6 1.527, H22 1.099
O5: C4 1.417, H23 0.961
C6: C4 1.527, O7 1.426, C8 1.530, H24 1.094
O7: C6 1.426, H25 0.962
C8: C6 1.530, C9 1.500, H26 1.090, H27 1.090
C9: C8 1.500, C10 1.392, C14 1.393
C10: C9 1.392, C11 1.392, H28 1.083
C11: C10 1.392, N12 1.333, H29 1.084
N12: C11 1.333, C13 1.336
C13: N12 1.336, C14 1.390, H30 1.083
C14: C9 1.393, C13 1.390, H31 1.082

Aromatic bonds: C9:C10, C9:C14, C10:C11, C11:N12, N12:C13, C13:C14

SMILES: CC(C)[C@H](O)[C@H](O)Cc1ccncc1


atom x y z
N1 0.525 2.016 -1.088
C2 0.016 0.794 -1.696
C3 -1.498 0.836 -1.765
Cl4 -2.055 2.139 -2.855
C5 0.371 -0.450 -0.878
O6 0.181 -1.565 -1.341
N7 0.874 -0.206 0.346
C8 1.139 -1.277 1.280
C9 -0.024 -1.510 2.215
O10 -0.182 -0.325 2.984
H11 0.048 2.814 -1.491
H12 1.508 2.129 -1.296
H13 0.396 0.607 -2.704
H14 -1.923 1.044 -0.786
H15 -1.879 -0.100 -2.155
H16 0.849 0.751 0.659
H17 1.333 -2.178 0.702
H18 2.025 -1.025 1.862
H19 -0.922 -1.724 1.633
H20 0.193 -2.367 2.858
H21 -0.972 -0.406 3.520

Bonds of each atom but hydrogen, with their lengths:
N1: C2 1.457, H11 1.013, H12 1.011
C2: N1 1.457, C3 1.516, C5 1.531, H13 1.093
C3: C2 1.516, Cl4 1.788, H14 1.087, H15 1.083
Cl4: C3 1.788
C5: C2 1.531, O6 1.222, N7 1.346
O6: C5 1.222
N7: C5 1.346, C8 1.446, H16 1.007
C8: N7 1.446, C9 1.510, H17 1.088, H18 1.090
C9: C8 1.510, O10 1.421, H19 1.091, H20 1.093
O10: C9 1.421, H21 0.958

Double bond: C5=O6

SMILES: N[C@H](CCl)C(=O)NCCO


atom x y z
C1 -0.589 3.710 4.258
C2 -0.864 2.359 3.658
O3 -1.862 1.725 3.923
C4 0.191 1.830 2.706
C5 -0.079 0.424 2.228
O6 0.691 -0.477 2.476
C7 -1.335 0.174 1.419
C8 -1.049 -0.794 0.287
C9 -0.071 -0.199 -0.699
O10 0.379 0.919 -0.533
C11 0.343 -1.006 -1.889
C12 -0.099 -2.315 -2.082
C13 0.312 -3.036 -3.195
C14 1.169 -2.442 -4.121
C15 1.593 -3.181 -5.275
N16 1.933 -3.775 -6.208
C17 1.615 -1.130 -3.934
C18 1.202 -0.421 -2.820
H19 -0.394 4.439 3.472
H20 -1.436 4.026 4.859
H21 0.306 3.658 4.879
H22 0.233 2.491 1.836
H23 1.167 1.861 3.190
H24 -1.734 1.113 1.042
H25 -2.073 -0.244 2.104
H26 -0.620 -1.715 0.686
H27 -1.965 -1.068 -0.241
H28 -0.759 -2.783 -1.367
H29 -0.023 -4.052 -3.348
H30 2.279 -0.684 -4.659
H31 1.536 0.593 -2.650

Bonds of each atom but hydrogen, with their lengths:
C1: C2 1.504, H19 1.090, H20 1.086, H21 1.091
C2: C1 1.504, O3 1.212, C4 1.516
O3: C2 1.212
C4: C2 1.516, C5 1.509, H22 1.093, H23 1.090
C5: C4 1.509, O6 1.211, C7 1.515
O6: C5 1.211
C7: C5 1.515, C8 1.517, H24 1.088, H25 1.090
C8: C7 1.517, C9 1.511, H26 1.092, H27 1.092
C9: C8 1.511, O10 1.217, C11 1.496
O10: C9 1.217
C11: C9 1.496, C12 1.395, C18 1.395
C12: C11 1.395, C13 1.388, H28 1.080
C13: C12 1.388, C14 1.395, H29 1.081
C14: C13 1.395, C15 1.434, C17 1.398
C15: C14 1.434, N16 1.157
N16: C15 1.157
C17: C14 1.398, C18 1.384, H30 1.080
C18: C11 1.395, C17 1.384, H31 1.081

Double bonds: C2=O3, C5=O6, C9=O10
Triple bond: C15#N16
Aromatic bonds: C11:C12, C11:C18, C12:C13, C13:C14, C14:C17, C17:C18

SMILES: CC(=O)CC(=O)CCC(=O)c1ccc(C#N)cc1